Calculated positions (bohr), molecules relaxed and distorted. Atoms in the order of the SMILES, hydrogens last

CC(=O)CSSC[S@](C)=O

Relaxed:
{"atoms": ["C", "C", "O", "C", "S", "S", "C", "S", "C", "O", "H", "H", "H", "H", "H", "H", "H", "H", "H", "H"],
 "positions": [[3.943, -0.218, -2.775], [1.691, 1.324, -1.992], [1.644, 2.546, -0.06], [-0.499, 1.264, -3.857], [-3.25, 3.022, -2.891], [-5.273, 0.495, -0.832], [-3.589, 0.404, 2.133], [-1.894, -2.595, 2.436], [0.248, -1.475, 4.819], [-0.37, -2.972, 0.108], [3.393, -2.2, -2.799], [4.553, 0.306, -4.671], [5.476, 0.063, -1.44], [-1.021, -0.692, -4.225], [0.136, 2.102, -5.636], [-2.257, 1.97, 2.179], [-4.922, 0.499, 3.701], [1.454, -3.054, 5.34], [1.359, 0.056, 4.008], [-0.828, -0.841, 6.454]]}

0.0331 hartree higher:
{"atoms": ["C", "C", "O", "C", "S", "S", "C", "S", "C", "O", "H", "H", "H", "H", "H", "H", "H", "H", "H", "H"],
 "positions": [[3.948, -0.236, -2.685], [1.745, 1.18, -2.03], [1.685, 2.498, -0.064], [-0.526, 1.159, -3.797], [-3.249, 3.091, -2.935], [-5.317, 0.548, -0.829], [-3.546, 0.44, 2.291], [-1.951, -2.601, 2.264], [0.243, -1.466, 4.907], [-0.433, -3.123, 0.019], [3.556, -2.218, -2.922], [4.731, 0.208, -4.678], [5.562, 0.085, -1.459], [-1.113, -0.788, -4.335], [0.167, 2.252, -5.591], [-2.292, 2.09, 2.136], [-4.866, 0.55, 3.71], [1.384, -3.083, 5.268], [1.225, 0.116, 3.986], [-0.889, -1.029, 6.448]]}

CO[C@H]1CC[C@@H](NC(C)=O)C1=O

0.0447 hartree higher:
{"atoms": ["C", "O", "C", "C", "C", "C", "N", "C", "C", "O", "C", "O", "H", "H", "H", "H", "H", "H", "H", "H", "H", "H", "H", "H", "H"],
 "positions": [[4.925, -1.538, 4.463], [4.512, -1.424, 1.88], [3.669, 0.9, 0.995], [3.669, 0.879, -1.872], [1.245, -0.261, -2.596], [-0.578, 1.048, -1.018], [-3.078, -0.076, -0.477], [-4.939, 0.267, -2.168], [-7.569, -0.646, -1.454], [-4.518, 1.241, -4.307], [0.957, 1.221, 1.506], [-0.097, 1.517, 3.64], [6.29, -0.236, 5.018], [3.115, -1.262, 5.584], [5.511, -3.434, 4.968], [4.849, 2.346, 1.815], [5.417, -0.411, -2.493], [3.991, 2.866, -2.542], [1.193, -2.293, -2.135], [0.756, -0.063, -4.555], [-0.758, 2.934, -1.615], [-3.672, -0.324, 1.514], [-8.173, -2.019, -2.893], [-8.69, 1.041, -1.565], [-7.333, -1.489, 0.436]]}

Relaxed:
{"atoms": ["C", "O", "C", "C", "C", "C", "N", "C", "C", "O", "C", "O", "H", "H", "H", "H", "H", "H", "H", "H", "H", "H", "H", "H", "H"],
 "positions": [[4.823, -1.64, 4.54], [4.407, -1.549, 1.893], [3.67, 0.864, 1.004], [3.758, 0.798, -1.871], [1.202, -0.329, -2.644], [-0.617, 1.058, -0.883], [-3.075, -0.007, -0.469], [-4.911, 0.249, -2.253], [-7.512, -0.625, -1.488], [-4.46, 1.115, -4.338], [0.845, 1.203, 1.583], [-0.103, 1.341, 3.655], [6.252, -0.253, 5.091], [3.092, -1.275, 5.596], [5.506, -3.529, 4.952], [4.823, 2.344, 1.872], [5.371, -0.293, -2.523], [3.93, 2.719, -2.599], [1.155, -2.348, -2.234], [0.729, -0.034, -4.618], [-0.806, 3.001, -1.588], [-3.562, -0.341, 1.34], [-8.208, -1.938, -2.909], [-8.766, 1.004, -1.471], [-7.545, -1.529, 0.357]]}